Conformers, computed (gas phase, atoms numbered as in the SMILES, hydrogens last, ±0.4 kJ/mol)

C[C@@H]1CCN(C(F)(F)F)[C@@H](NC(=O)Nc2ncno2)[C@H](C)C1:

conformer: shape, ΔE (kJ/mol)
1: C4-N5-C6-F7 -58°; N5-C10-N11-C12 -83°; C10-N11-C12-O13 -7°; N11-C12-N14-C15 -3°; C12-N14-C15-N16 2°; hydrogen bond N11-H···N16 1.99 Å, 0.00
2: C4-N5-C6-F7 -74°; N5-C10-N11-C12 -150°; C10-N11-C12-O13 -7°; N11-C12-N14-C15 -4°; C12-N14-C15-N16 3°; hydrogen bond N11-H···N16 1.99 Å, 5.05
3: C4-N5-C6-F7 -60°; N5-C10-N11-C12 75°; C10-N11-C12-O13 5°; N11-C12-N14-C15 3°; C12-N14-C15-N16 177°, 10.97
4: C4-N5-C6-F7 -174°; N5-C10-N11-C12 65°; C10-N11-C12-O13 15°; N11-C12-N14-C15 -179°; C12-N14-C15-N16 -167°, 11.32
5: C4-N5-C6-F7 -30°; N5-C10-N11-C12 91°; C10-N11-C12-O13 11°; N11-C12-N14-C15 7°; C12-N14-C15-N16 -4°; hydrogen bond N11-H···N16 1.96 Å, 11.51

C[C@@H]1CCN(C(F)(F)F)[C@H](NC(=O)Nc2ncno2)[C@H](C)C1:

1: C4-N5-C6-F7 -66°; N5-C10-N11-C12 78°; C10-N11-C12-O13 9°; N11-C12-N14-C15 4°; C12-N14-C15-N16 -2°; hydrogen bond N11-H···N16 1.98 Å, 0.00
2: C4-N5-C6-F7 62°; N5-C10-N11-C12 126°; C10-N11-C12-O13 12°; N11-C12-N14-C15 1°; C12-N14-C15-N16 -180°, 7.10
3: C4-N5-C6-F7 -178°; N5-C10-N11-C12 126°; C10-N11-C12-O13 13°; N11-C12-N14-C15 7°; C12-N14-C15-N16 176°, 7.15
4: C4-N5-C6-F7 -65°; N5-C10-N11-C12 105°; C10-N11-C12-O13 0°; N11-C12-N14-C15 5°; C12-N14-C15-N16 173°, 9.09
5: C4-N5-C6-F7 -177°; N5-C10-N11-C12 -43°; C10-N11-C12-O13 -16°; N11-C12-N14-C15 -4°; C12-N14-C15-N16 -177°, 23.81

CCO[C@@H]1OCC[C@@H]1[Si](C)(C)C:

1: C1-C2-O3-C4 -178°; C2-O3-C4-O5 -65°; C7-C8-Si9-C10 80°, 0.00
2: C1-C2-O3-C4 -84°; C2-O3-C4-O5 -65°; C7-C8-Si9-C10 78°, 4.77
3: C1-C2-O3-C4 99°; C2-O3-C4-O5 -61°; C7-C8-Si9-C10 -41°, 5.31

CCO[C@@H]1OCC[C@H]1[Si](C)(C)C:

1: C1-C2-O3-C4 -177°; C2-O3-C4-O5 -67°; C7-C8-Si9-C10 -61°, 0.00
2: C1-C2-O3-C4 -177°; C2-O3-C4-O5 -64°; C7-C8-Si9-C10 50°, 2.34
3: C1-C2-O3-C4 -83°; C2-O3-C4-O5 -69°; C7-C8-Si9-C10 -61°, 4.10
4: C1-C2-O3-C4 97°; C2-O3-C4-O5 -63°; C7-C8-Si9-C10 -70°, 6.75
5: C1-C2-O3-C4 -81°; C2-O3-C4-O5 -64°; C7-C8-Si9-C10 171°, 6.89

COC/C(C)=C\Br:

1: C1-O2-C3-C4 -72°; O2-C3-C4-C5 -59°, 0.00
2: C1-O2-C3-C4 -178°; O2-C3-C4-C5 45°, 1.88

N[C@@H](C(=O)NCCC(=O)O)C1CCC1:

1: H15-N1-C2-C3 -172°; N1-C2-C3-O4 -149°; C2-C3-N5-C6 -164°; C3-N5-C6-C7 89°; N5-C6-C7-C8 -56°; hydrogen bond N5-H···N1 2.15 Å, 0.00
2: H15-N1-C2-C3 -85°; N1-C2-C3-O4 170°; C2-C3-N5-C6 -178°; C3-N5-C6-C7 73°; N5-C6-C7-C8 178°, 2.14
3: H15-N1-C2-C3 155°; N1-C2-C3-O4 171°; C2-C3-N5-C6 -176°; C3-N5-C6-C7 -75°; N5-C6-C7-C8 -178°, 2.26
4: H15-N1-C2-C3 164°; N1-C2-C3-O4 162°; C2-C3-N5-C6 172°; C3-N5-C6-C7 -70°; N5-C6-C7-C8 -57°; hydrogen bond N5-H···N1 2.09 Å, 8.19
5: H15-N1-C2-C3 -78°; N1-C2-C3-O4 157°; C2-C3-N5-C6 -179°; C3-N5-C6-C7 74°; N5-C6-C7-C8 178°, 8.19